# Conformers (computed, gas phase, atoms numbered as in the SMILES, hydrogens last, ±0.4 kJ/mol)

## C[C@@H](c1cnsc1)[C@@H]1C[C@@H](Cc2ccsn2)[C@H]2CSCC[C@H]2C1

conformer: shape, relative energy (kJ/mol)
1: C1-C2-C3-C4 -129°; C1-C2-C8-C9 -179°; C9-C10-C11-C12 -72°; C10-C11-C12-C13 99°; C2 on C8 axial; C11 on C10 equatorial; C18 on C17 axial; C21 on C22 equatorial; C10 on C17 equatorial; C23 on C22 axial, 0.00
2: C1-C2-C3-C4 -142°; C1-C2-C8-C9 -75°; C9-C10-C11-C12 -75°; C10-C11-C12-C13 -87°; C2 on C8 axial; C11 on C10 equatorial; C18 on C17 axial; C21 on C22 equatorial; C10 on C17 equatorial; C23 on C22 axial, 10.91
3: C1-C2-C3-C4 -131°; C1-C2-C8-C9 -180°; C9-C10-C11-C12 -72°; C10-C11-C12-C13 102°, 16.21
4: C1-C2-C3-C4 61°; C1-C2-C8-C9 -172°; C9-C10-C11-C12 64°; C10-C11-C12-C13 123°; C2 on C8 axial; C11 on C10 equatorial; C18 on C17 axial; C21 on C22 equatorial; C10 on C17 equatorial; C23 on C22 axial, 19.33
5: C1-C2-C3-C4 -162°; C1-C2-C8-C9 67°; C9-C10-C11-C12 177°; C10-C11-C12-C13 67°; C2 on C8 axial; C11 on C10 equatorial; C18 on C17 axial; C21 on C22 equatorial; C10 on C17 equatorial; C23 on C22 axial, 21.15

## N#C[C@@H]1C[C@@H](CN)CN[C@@H]1C(=O)N[C@@H]1CCCc2nncnc2S1

1: C4-C5-C6-N7 -60°; C5-C6-N7-H31 174°; N9-C10-C11-O12 -161°; C10-C11-N13-C14 -178°; C11-N13-C14-C15 -82°; C2 on C3 axial; C6 on C5 equatorial; C11 on C10 equatorial, 0.00
2: C4-C5-C6-N7 -177°; C5-C6-N7-H31 163°; N9-C10-C11-O12 -167°; C10-C11-N13-C14 175°; C11-N13-C14-C15 67°; C2 on C3 axial; C6 on C5 equatorial; C11 on C10 equatorial, 11.14
3: C4-C5-C6-N7 59°; C5-C6-N7-H31 162°; N9-C10-C11-O12 159°; C10-C11-N13-C14 -172°; C11-N13-C14-C15 58°; C2 on C3 axial; C6 on C5 equatorial; C11 on C10 equatorial, 12.13
4: C4-C5-C6-N7 -62°; C5-C6-N7-H31 174°; N9-C10-C11-O12 164°; C10-C11-N13-C14 -171°; C11-N13-C14-C15 -79°; C2 on C3 axial; C6 on C5 equatorial; C11 on C10 equatorial, 14.20
5: C4-C5-C6-N7 -61°; C5-C6-N7-H31 174°; N9-C10-C11-O12 -23°; C10-C11-N13-C14 178°; C11-N13-C14-C15 -71°; C2 on C3 axial; C6 on C5 equatorial; C11 on C10 equatorial, 16.49

## N#C[C@@H]1C[C@@H](CN)CN[C@@H]1C(=O)N[C@H]1CCCc2nncnc2S1

1: C4-C5-C6-N7 -175°; C5-C6-N7-H31 55°; N9-C10-C11-O12 158°; C10-C11-N13-C14 -177°; C11-N13-C14-C15 125°; C2 on C3 axial; C6 on C5 equatorial; C11 on C10 equatorial, 0.00
2: C4-C5-C6-N7 59°; C5-C6-N7-H31 59°; N9-C10-C11-O12 158°; C10-C11-N13-C14 -176°; C11-N13-C14-C15 126°; C2 on C3 axial; C6 on C5 equatorial; C11 on C10 equatorial, 3.96
3: C4-C5-C6-N7 -62°; C5-C6-N7-H31 63°; N9-C10-C11-O12 -162°; C10-C11-N13-C14 176°; C11-N13-C14-C15 143°; C2 on C3 axial; C6 on C5 equatorial; C11 on C10 equatorial, 7.56
4: C4-C5-C6-N7 -54°; C5-C6-N7-H31 -68°; N9-C10-C11-O12 17°; C10-C11-N13-C14 176°; C11-N13-C14-C15 146°; C2 on C3 equatorial; C6 on C5 axial; C11 on C10 axial; hydrogen bond N13-H···N1 2.28 Å, 18.70
5: C4-C5-C6-N7 -64°; C5-C6-N7-H31 63°; N9-C10-C11-O12 38°; C10-C11-N13-C14 177°; C11-N13-C14-C15 67°; C2 on C3 axial; C6 on C5 equatorial; C11 on C10 equatorial, 26.47

## N#C[C@@H]1C[C@H](CN)CN[C@H]1C(=O)N[C@@H]1CCCc2nncnc2S1

1: C4-C5-C6-N7 63°; C5-C6-N7-H31 73°; N9-C10-C11-O12 29°; C10-C11-N13-C14 -166°; C11-N13-C14-C15 -173°; C2 on C3 equatorial; C6 on C5 equatorial; C11 on C10 equatorial, 0.00
2: C4-C5-C6-N7 63°; C5-C6-N7-H31 57°; N9-C10-C11-O12 33°; C10-C11-N13-C14 -168°; C11-N13-C14-C15 -154°; C2 on C3 equatorial; C6 on C5 equatorial; C11 on C10 equatorial, 3.60
3: C4-C5-C6-N7 -60°; C5-C6-N7-H31 -59°; N9-C10-C11-O12 52°; C10-C11-N13-C14 -178°; C11-N13-C14-C15 -83°; C2 on C3 equatorial; C6 on C5 equatorial; C11 on C10 equatorial, 7.94
4: C4-C5-C6-N7 63°; C5-C6-N7-H31 -76°; N9-C10-C11-O12 141°; C10-C11-N13-C14 -176°; C11-N13-C14-C15 -140°; C2 on C3 equatorial; C6 on C5 equatorial; C11 on C10 equatorial, 10.60
5: C4-C5-C6-N7 172°; C5-C6-N7-H31 -73°; N9-C10-C11-O12 8°; C10-C11-N13-C14 -169°; C11-N13-C14-C15 -149°, 17.67

## CN[C@@]1(Br)CC[C@@](NN)([C@@H](CO)P(C)C)C1

1: C1-N2-C3-Br4 64°; C6-C7-N8-N9 -61°; C7-N8-N9-H26 26°; C6-C7-C10-C11 178°; C7-C10-C11-O12 73°, 0.00
2: C1-N2-C3-Br4 -58°; C6-C7-N8-N9 -165°; C7-N8-N9-H26 -73°; C6-C7-C10-C11 -70°; C7-C10-C11-O12 -70°, 3.46
3: C1-N2-C3-Br4 -64°; C6-C7-N8-N9 -156°; C7-N8-N9-H26 -153°; C6-C7-C10-C11 170°; C7-C10-C11-O12 -74°, 9.47
4: C1-N2-C3-Br4 -64°; C6-C7-N8-N9 -167°; C7-N8-N9-H26 95°; C6-C7-C10-C11 166°; C7-C10-C11-O12 -144°, 11.87
5: C1-N2-C3-Br4 57°; C6-C7-N8-N9 -58°; C7-N8-N9-H26 149°; C6-C7-C10-C11 57°; C7-C10-C11-O12 -167°, 21.16

## CN[C@@]1(Br)CC[C@@](NN)([C@H](CO)P(C)C)C1

1: C1-N2-C3-Br4 65°; C6-C7-N8-N9 -157°; C7-N8-N9-H26 -151°; C6-C7-C10-C11 -162°; C7-C10-C11-O12 -56°, 0.00
2: C1-N2-C3-Br4 -65°; C6-C7-N8-N9 58°; C7-N8-N9-H26 -87°; C6-C7-C10-C11 -178°; C7-C10-C11-O12 170°, 14.53
3: C1-N2-C3-Br4 -59°; C6-C7-N8-N9 -167°; C7-N8-N9-H26 94°; C6-C7-C10-C11 74°; C7-C10-C11-O12 85°, 26.30
4: C1-N2-C3-Br4 -62°; C6-C7-N8-N9 -57°; C7-N8-N9-H26 -93°; C6-C7-C10-C11 -48°; C7-C10-C11-O12 85°, 27.30
5: C1-N2-C3-Br4 -56°; C6-C7-N8-N9 -167°; C7-N8-N9-H26 -99°; C6-C7-C10-C11 -51°; C7-C10-C11-O12 87°, 34.57